Geometry and vibrations, computed (gas phase, Å, at the energy minimum)

C=C(C)[C@@H]1C(=O)N[C@@H]1OC(F)(F)F, C7H8F3NO2:

21
C=C(C)[C@@H]1C(=O)N[C@@H]1OC(F)(F)F C7H8F3NO2
H -1.047 0.069 3.170
H 1.700 -1.164 0.373
O 2.489 1.598 1.229
F -0.589 1.606 -2.936
C 1.016 -0.315 0.419
C -0.064 -0.560 1.427
H 0.330 1.161 2.585
H -0.199 -2.690 1.243
N 1.412 1.294 -0.847
C -0.855 -1.817 1.221
C -1.275 0.638 -2.311
O -0.807 0.399 -1.078
C 1.794 1.016 0.447
H 1.609 2.064 -1.464
H -1.610 -1.933 1.995
C -0.272 0.275 2.445
C 0.595 0.126 -1.012
H -1.354 -1.807 0.251
F -1.207 -0.441 -3.100
F -2.535 1.007 -2.219
H 0.869 -0.526 -1.838

Vibrational wavenumbers, cm⁻¹: 34, 51, 67, 82, 119, 155, 184, 194, 295, 331, 359, 409, 433, 447, 515, 529, 574, 620, 653, 666, 695, 721, 825, 833, 919, 941, 948, 970, 1016, 1034, 1054, 1087, 1103, 1176, 1190, 1195, 1250, 1272, 1313, 1319, 1372, 1397, 1417, 1425, 1455, 1490, 1504, 1708, 1874, 3031, 3067, 3095, 3116, 3134, 3152, 3246, 3627
Zero-point energy: 4.134 eV
Entropy at 298.15 K (vibrations below 60 cm^-1 counted as 60): 467.2 J/(mol K)
Rotational constants (GHz): 1.212, 0.569, 0.453

c1ccc2c(c1)CC[C@@H]2Sc1ncncn1, C12H11N3S:

27
c1ccc2c(c1)CC[C@@H]2Sc1ncncn1 C12H11N3S
N 0.478 4.468 -2.543
C -1.935 -3.245 0.750
C 0.287 -1.716 1.412
C -1.186 -3.546 1.887
S -0.962 1.187 0.031
H 2.183 -0.719 -0.455
C 0.983 3.241 -2.616
C -0.355 2.446 -1.007
C -0.491 4.592 -1.632
H -2.163 -1.933 -0.943
H -0.945 5.569 -1.529
H 0.101 -0.287 -1.512
H -1.474 -4.381 2.510
H 1.157 0.023 2.311
C -0.462 -1.424 0.274
C -1.580 -2.174 -0.064
C 0.106 -0.217 -0.427
H 2.348 -1.200 1.885
N -0.952 3.636 -0.840
C 1.418 -0.733 1.566
C -0.072 -2.782 2.227
H 0.503 -3.020 3.112
H 1.900 0.908 0.162
H 1.770 3.075 -3.341
C 1.521 -0.111 0.164
N 0.619 2.189 -1.884
H -2.796 -3.849 0.502

Vibrational wavenumbers, cm⁻¹: 37, 56, 61, 108, 130, 158, 193, 254, 283, 352, 356, 410, 434, 466, 512, 524, 552, 601, 650, 695, 706, 738, 767, 773, 808, 809, 866, 880, 892, 937, 963, 980, 996, 1001, 1027, 1042, 1043, 1052, 1109, 1150, 1162, 1170, 1177, 1180, 1186, 1228, 1247, 1261, 1271, 1279, 1301, 1328, 1342, 1356, 1422, 1429, 1482, 1495, 1498, 1516, 1560, 1602, 1632, 1656, 3041, 3053, 3101, 3117, 3131, 3177, 3182, 3186, 3192, 3193, 3206
Zero-point energy: 5.749 eV
Entropy at 298.15 K (vibrations below 60 cm^-1 counted as 60): 475.0 J/(mol K)
Rotational constants (GHz): 1.524, 0.246, 0.233

C[C@@H]1C[C@@H](S(C)(=O)=O)S1, C5H10O2S2:

19
C[C@@H]1C[C@@H](S(C)(=O)=O)S1 C5H10O2S2
C 0.886 0.071 -0.097
S 0.471 0.055 -1.837
H -1.813 -0.437 0.543
S -0.100 1.238 0.888
C -0.948 -0.376 1.198
O 1.404 -0.833 -2.471
H 0.002 -1.975 -0.041
C 0.810 1.703 -2.367
H 0.912 -1.483 1.404
H 1.965 0.181 -0.028
H 0.154 2.387 -1.839
H 1.859 1.925 -2.187
C -1.308 -0.655 2.635
H 0.601 1.716 -3.435
H -1.702 -1.669 2.726
H -0.433 -0.561 3.277
H -2.072 0.035 2.990
C 0.251 -1.140 0.610
O -0.938 -0.182 -1.970

Vibrational wavenumbers, cm⁻¹: 66, 82, 151, 191, 210, 233, 254, 280, 326, 358, 412, 484, 506, 586, 645, 682, 779, 801, 892, 921, 970, 975, 996, 1029, 1091, 1135, 1157, 1178, 1201, 1246, 1273, 1298, 1348, 1364, 1377, 1417, 1458, 1467, 1484, 1495, 1503, 3033, 3061, 3069, 3100, 3110, 3114, 3125, 3133, 3167, 3178
Zero-point energy: 4.117 eV
Entropy at 298.15 K (vibrations below 60 cm^-1 counted as 60): 412.3 J/(mol K)
Rotational constants (GHz): 2.474, 0.837, 0.753